Deprotonation enthalpies, calculated (isolated molecules, 298.15 K, from a machine-learned potential, ±0.5 kcal/mol):

C=COC(C=CC(C)C)CC(=O)O

ion formed,atom,deprotonation enthalpy (kcal/mol)
C=COC(C=CC(C)C)CC(=O)[O-],O,337.8
C=COC(C=CC(C)C)[CH-]C(=O)O,C,355.1

C=COC(C=CC(N)=O)C(=O)O

ion formed,atom,deprotonation enthalpy (kcal/mol)
C=COC(C=CC(N)=O)C(=O)[O-],O,332.1
C=COC(C=CC([NH-])=O)C(=O)O,N,332.1
C=CO[C-](C=CC(N)=O)C(=O)O,C,337.0

C=COC(C=CC(N)=O)COC

ion formed,atom,deprotonation enthalpy (kcal/mol)
C=COC(C=CC([NH-])=O)COC,N,354.5